Conformers (calculated, gas phase, atoms numbered as in the SMILES, hydrogens last, from a machine-learned potential, ±0.1 kcal/mol)

COc1ccc([C@H]2C=CCC[C@H]2SC)cc1

{"conformer": "1", "shape": "C1-O2-C3-C4 -180°; C5-C6-C7-C8 143°; C11-C12-S13-C14 43°", "relative_energy_kcal_per_mol": 0.00}
{"conformer": "2", "shape": "C1-O2-C3-C4 -2°; C5-C6-C7-C8 142°; C11-C12-S13-C14 43°", "relative_energy_kcal_per_mol": 0.00}
{"conformer": "3", "shape": "C1-O2-C3-C4 -1°; C5-C6-C7-C8 -35°; C11-C12-S13-C14 -147°", "relative_energy_kcal_per_mol": 0.18}
{"conformer": "4", "shape": "C1-O2-C3-C4 178°; C5-C6-C7-C8 -36°; C11-C12-S13-C14 -147°", "relative_energy_kcal_per_mol": 0.28}
{"conformer": "5", "shape": "C1-O2-C3-C4 -180°; C5-C6-C7-C8 -39°; C11-C12-S13-C14 -76°", "relative_energy_kcal_per_mol": 0.40}

COc1ccc([C@H]2C=CCC[C@@H]2[N+](=O)[O-])cc1

{"conformer": "1", "shape": "C1-O2-C3-C4 -179°; C5-C6-C7-C8 -44°; C11-C12-N13-O14 107°", "relative_energy_kcal_per_mol": 0.00}
{"conformer": "2", "shape": "C1-O2-C3-C4 179°; C5-C6-C7-C8 139°; C11-C12-N13-O14 107°", "relative_energy_kcal_per_mol": 0.23}
{"conformer": "3", "shape": "C1-O2-C3-C4 179°; C5-C6-C7-C8 -32°; C11-C12-N13-O14 -119°", "relative_energy_kcal_per_mol": 1.47}